Distorted molecules, computed positions (bohr) and forces (hartree/bohr, ±0.00018). Atoms in the order of the SMILES, hydrogens last

**C[Si](C)(C)/C=C/C(=O)CBr**

Energy above the relaxed shape: 0.0054 hartree

atom x y z Fx Fy Fz
C1 4.900 -2.069 0.283 0.0083 0.0671 -0.0092
Si2 2.147 -0.702 -1.446 0.0002 0.0013 0.0001
C3 2.539 2.778 -1.844 -0.0007 0.0001 -0.0002
C4 1.793 -2.276 -4.583 -0.0003 0.0000 0.0003
C5 -0.766 -1.322 0.457 0.0006 -0.0003 -0.0004
C6 -2.282 0.480 1.389 -0.0004 0.0007 0.0001
C7 -4.569 -0.159 2.892 -0.0002 -0.0004 0.0001
O8 -5.216 -2.311 3.339 0.0001 0.0003 0.0000
C9 -6.153 2.028 3.832 0.0000 0.0001 0.0001
Br10 -4.157 4.098 6.117 0.0000 0.0000 0.0000
H11 6.644 -1.783 -0.778 0.0000 0.0014 -0.0001
H12 4.680 -3.934 0.548 -0.0085 -0.0709 0.0100
H13 5.126 -1.189 2.132 0.0001 0.0013 -0.0007
H14 0.938 3.607 -2.847 0.0003 0.0000 0.0001
H15 2.716 3.730 -0.025 0.0000 0.0000 0.0000
H16 4.239 3.189 -2.935 0.0002 0.0000 -0.0001
H17 0.208 -1.487 -5.637 0.0000 0.0001 0.0000
H18 3.497 -2.037 -5.718 0.0002 0.0000 -0.0002
H19 1.458 -4.298 -4.363 0.0002 -0.0002 -0.0001
H20 -1.321 -3.252 0.902 -0.0001 -0.0001 0.0001
H21 -1.908 2.472 1.085 0.0001 -0.0002 0.0000
H22 -6.724 3.265 2.296 0.0000 -0.0001 0.0000
H23 -7.769 1.336 4.881 0.0001 0.0000 -0.0001

**C=C(c1cccs1)[C@@H]1CO1**

Energy above the relaxed shape: 0.0380 hartree

atom x y z Fx Fy Fz
C1 -3.389 -1.843 0.419 -0.0816 -0.0216 -0.0277
C2 -1.070 -1.107 0.732 -0.0092 -0.0134 0.0176
C3 -0.171 1.152 -0.177 -0.0145 0.1175 -0.0489
C4 -1.535 3.467 -0.794 0.0349 -0.0318 0.0034
C5 0.026 5.365 -1.989 -0.0012 -0.0335 0.0208
C6 2.513 4.668 -2.290 -0.0538 -0.0576 0.0316
S7 2.818 1.504 -1.149 0.0381 0.0252 -0.0151
C8 0.647 -2.608 2.185 0.0259 0.0062 0.0425
C9 1.813 -4.764 1.109 0.0623 -0.0452 0.0086
O10 -0.114 -5.119 2.901 -0.0141 0.0111 0.0018
H11 -3.944 -3.650 1.327 -0.0009 0.0166 -0.0094
H12 -4.817 -0.850 -0.930 0.0302 -0.0181 0.0304
H13 -3.509 3.641 -0.337 -0.0017 0.0040 -0.0003
H14 -0.661 7.182 -2.414 -0.0071 0.0179 -0.0067
H15 4.014 5.678 -2.973 0.0348 0.0193 -0.0154
H16 1.818 -1.591 3.616 -0.0148 -0.0083 -0.0094
H17 3.689 -5.366 1.990 -0.0221 0.0101 -0.0218
H18 1.498 -5.397 -0.804 -0.0052 0.0015 -0.0020

**Cc1ccc([C@@H](O)/C=C\C(=O)C(=O)O)cc1**

Energy above the relaxed shape: 0.3899 hartree

atom x y z Fx Fy Fz
C1 -2.037 6.389 -4.497 0.0230 0.0769 -0.1494
C2 -0.781 5.069 -2.620 0.0197 -0.0779 -0.0660
C3 0.531 2.868 -3.375 0.0241 -0.0716 -0.0796
C4 1.456 0.960 -1.787 -0.0297 0.0537 -0.0334
C5 0.812 1.296 0.834 0.2730 -0.3735 -0.1632
C6 2.121 -0.855 2.258 -0.0930 0.1225 0.1489
O7 3.726 0.520 4.841 -0.0001 0.0240 -0.0852
C8 0.084 -1.803 3.947 0.0268 -0.1205 -0.0971
C9 -0.961 -4.092 3.390 -0.0136 -0.0573 -0.0374
C10 -0.218 -5.852 1.089 0.0993 0.1548 -0.0513
O11 1.584 -5.139 -0.877 -0.0976 -0.0330 0.1114
C12 -1.340 -8.251 0.761 0.0422 -0.0381 -0.0168
O13 -2.677 -9.229 2.225 -0.0538 -0.0168 0.0382
O14 -0.105 -9.530 -0.962 -0.0432 -0.0652 0.0026
C15 -0.252 3.044 1.391 -0.2722 0.4266 0.1760
C16 -1.257 5.297 -0.269 0.0019 0.0033 0.1540
H17 -0.932 8.095 -5.004 0.0083 0.0006 0.0058
H18 -3.591 7.314 -3.989 -0.0731 0.0269 0.0317
H19 -2.476 6.084 -6.831 0.0164 -0.0253 0.0683
H20 0.493 2.386 -5.795 0.0081 0.0187 0.0776
H21 2.356 -0.717 -2.424 0.0050 -0.0077 -0.0080
H22 3.639 -1.714 1.669 0.0621 -0.0592 -0.0470
H23 4.508 1.853 3.661 -0.0123 -0.0276 0.0414
H24 -0.720 -1.068 5.449 -0.0236 0.0591 0.0689
H25 -2.609 -5.103 4.374 0.0284 0.0252 -0.0079
H26 0.911 -8.428 -1.813 0.0412 0.0429 -0.0339
H27 -0.916 3.362 3.433 0.0159 -0.0035 -0.0259
H28 -2.116 7.199 0.686 0.0164 -0.0582 -0.0228

**C=C(C)/C=C/OCC(=C)C(F)(F)F**

Energy above the relaxed shape: 0.0202 hartree

atom x y z Fx Fy Fz
C1 -6.441 -2.211 -2.345 -0.0571 0.0444 0.0340
C2 -4.039 -2.646 -2.607 0.0608 -0.0001 0.0002
C3 -3.167 -4.623 -4.426 0.0086 -0.0012 0.0016
C4 -2.045 -1.147 -1.183 -0.0375 -0.0285 -0.0233
C5 0.413 -1.611 -1.440 -0.0100 0.0115 0.0060
O6 2.255 -0.385 -0.220 0.0225 0.0117 0.0108
C7 1.558 1.523 1.532 -0.0600 0.0009 -0.0271
C8 3.760 2.651 2.669 0.0396 0.0361 0.0282
C9 6.158 2.078 2.138 -0.0106 -0.0031 0.0012
C10 3.263 4.777 4.671 -0.0333 -0.0351 -0.0561
F11 5.309 5.694 5.621 0.0163 0.0162 0.0099
F12 1.804 3.858 6.455 -0.0059 -0.0102 0.0289
F13 1.800 6.608 3.612 0.0170 0.0058 0.0001
H14 -7.127 -0.665 -1.001 0.0109 -0.0233 -0.0196
H15 -7.947 -3.138 -3.369 0.0049 -0.0044 -0.0012
H16 -2.008 -3.788 -5.885 0.0048 0.0042 -0.0055
H17 -4.755 -5.494 -5.362 -0.0037 -0.0052 0.0004
H18 -1.980 -6.049 -3.514 -0.0045 -0.0007 0.0001
H19 -2.847 0.247 0.029 0.0022 0.0086 0.0088
H20 1.177 -2.965 -2.718 0.0025 -0.0084 -0.0053
H21 0.334 3.044 0.509 0.0211 -0.0228 0.0153
H22 0.270 0.687 2.966 0.0075 0.0043 -0.0045
H23 6.556 0.624 0.800 0.0017 -0.0060 -0.0065
H24 7.727 2.960 3.060 0.0023 0.0052 0.0034